## Reaction enthalpies from bond strengths, calculated (gas phase, 298.15 K, bond dissociation enthalpies in kcal/mol, machine-learned potential, ±0.5 kcal/mol)

C=CC=CC=CC=O + Cl (hydrogen chloride) -> C=CC=CC=CCl + C=O (formaldehyde): ΔH 17.9 kcal/mol
  broken: C-C in C=CC=CC=CC=O 99.2, Cl-H in Cl (hydrogen chloride) 103.0
  formed: C-Cl in C=CC=CC=CCl 96.2, C-H in C=O (formaldehyde) 88.1